Distorted molecules, computed positions (Å), relaxed positions (Å), forces (eV/Å, ±0.009) and work on the way back, half of force times distance (eV). Atoms in the order of the SMILES, hydrogens last

**C#CCOS(=O)(=O)OC**

atom x y z x0 y0 z0 Fx Fy Fz work
C1 -0.254 -2.354 2.549 -0.193 -2.456 2.518 -0.793 1.694 -2.514 -0.072
C2 -0.314 -1.995 1.435 -0.331 -1.967 1.427 -0.676 1.790 -4.179 0.048
C3 -0.420 -1.459 0.067 -0.489 -1.399 0.098 -6.803 0.599 3.642 0.309
O4 -0.855 0.105 0.295 -0.870 -0.010 0.257 1.242 -4.547 -0.557 0.263
S5 -0.825 0.836 -1.075 -0.914 0.832 -1.073 -6.350 -4.938 -2.566 0.290
O6 -1.386 2.016 -0.661 -1.466 2.077 -0.702 -1.240 4.172 -0.015 0.177
O7 -1.523 0.002 -2.146 -1.437 0.038 -2.119 3.273 2.716 3.475 0.237
O8 0.605 0.969 -1.394 0.609 0.996 -1.403 3.426 -1.166 -2.258 0.001
C9 1.430 1.718 -0.586 1.354 1.881 -0.537 -11.323 4.248 3.044 0.851
H10 -0.040 -2.850 3.320 -0.076 -2.884 3.483 1.240 -3.223 5.934 0.516
H11 0.453 -1.447 -0.334 0.447 -1.451 -0.458 5.440 0.320 -2.895 0.163
H12 -1.194 -2.024 -0.570 -1.266 -1.910 -0.464 1.048 1.389 1.001 0.094
H13 1.367 1.583 0.416 1.320 1.513 0.486 -0.245 -1.774 2.904 0.169
H14 1.023 2.864 -0.541 0.940 2.882 -0.595 0.342 -2.323 -0.512 -0.021
H15 2.258 1.921 -0.836 2.368 1.856 -0.917 11.420 1.042 -4.502 0.777

Sum of the work: 3.802 eV. Energy above the relaxed shape: 3.894 eV

**C=C/C=C(/C(=O)OC)C(=O)C1CCC1**

atom x y z x0 y0 z0 Fx Fy Fz work
C1 1.280 3.283 2.344 1.265 3.279 2.321 -2.109 -0.350 0.029 0.016
C2 1.170 2.461 1.315 1.160 2.442 1.279 -0.424 -1.523 -2.359 0.059
C3 -0.106 1.803 0.901 -0.100 1.795 0.976 0.066 -0.038 1.919 0.072
C4 -0.375 0.813 -0.012 -0.348 0.921 -0.025 3.564 2.801 -0.427 0.202
C5 -1.698 0.352 -0.222 -1.705 0.348 -0.199 -0.767 -0.952 0.841 0.014
O6 -2.046 -0.294 -1.170 -2.061 -0.260 -1.180 -0.671 -0.355 -1.035 0.004
O7 -2.455 0.618 0.830 -2.520 0.595 0.839 -2.758 -0.056 0.332 0.092
C8 -3.901 0.169 0.686 -3.854 0.101 0.668 2.777 -0.817 -1.210 0.104
C9 0.738 0.420 -1.019 0.719 0.475 -0.985 0.278 3.868 1.753 0.134
O10 1.610 1.273 -1.326 1.574 1.251 -1.367 -1.986 -2.437 0.312 0.056
C11 0.706 -0.966 -1.349 0.748 -0.975 -1.375 3.270 -1.987 -1.009 0.091
C12 0.633 -2.092 -0.274 0.609 -2.040 -0.259 -1.161 4.257 3.337 0.150
C13 1.628 -2.857 -0.927 1.688 -2.864 -0.994 3.556 -0.739 -3.795 0.236
C14 2.110 -1.553 -1.832 2.114 -1.583 -1.746 -3.159 -2.018 3.668 0.182
H15 0.430 3.548 2.955 0.412 3.498 2.951 -0.106 -0.060 0.083 0.002
H16 2.166 3.761 2.530 2.199 3.765 2.558 2.052 0.962 0.577 0.044
H17 2.010 2.251 0.658 2.009 2.247 0.642 0.044 0.161 0.318 -0.003
H18 -0.875 2.076 1.652 -0.921 2.023 1.644 0.047 -0.319 -0.914 0.011
H19 -4.345 0.437 1.605 -4.377 0.365 1.580 -0.553 0.378 0.684 -0.013
H20 -3.830 -0.921 0.541 -3.842 -0.977 0.528 -0.369 0.487 0.189 -0.013
H21 -4.309 0.607 -0.223 -4.322 0.568 -0.194 -0.117 0.153 0.358 0.003
H22 0.038 -1.155 -2.113 0.000 -1.141 -2.148 -1.723 -0.237 -1.450 0.056
H23 -0.331 -2.485 -0.062 -0.371 -2.489 -0.115 -0.831 -0.505 0.005 0.017
H24 0.988 -1.600 0.716 0.976 -1.662 0.696 -0.361 -0.980 -1.372 0.046
H25 1.243 -3.536 -1.686 1.236 -3.590 -1.668 -0.124 -0.433 0.421 0.016
H26 2.486 -3.265 -0.409 2.438 -3.363 -0.386 -0.314 -0.427 0.357 0.033
H27 2.366 -1.753 -2.799 2.357 -1.666 -2.802 0.157 -0.249 -2.660 -0.008
H28 2.906 -1.154 -1.321 2.919 -1.057 -1.238 1.723 1.414 1.048 0.123

Sum of the work: 1.728 eV. Energy above the relaxed shape: 1.731 eV